# Acidities, calculated (gas phase, 298.15 K, from a machine-learned potential, ±2 kJ/mol)

## CN(C)c1cc(CC(O)c2onc(F)c2Br)ccn1

{"ion_formed": "CN(C)c1cc(CC([O-])c2onc(F)c2Br)ccn1", "atom": "O", "deprotonation_enthalpy_kj_per_mol": 1466}

## CC(=O)CNc1cccc(C(F)(F)F)c1

{"ion_formed": "CC(=O)[CH-]Nc1cccc(C(F)(F)F)c1", "atom": "C", "deprotonation_enthalpy_kj_per_mol": 1460}
{"ion_formed": "CC(=O)C[N-]c1cccc(C(F)(F)F)c1", "atom": "N", "deprotonation_enthalpy_kj_per_mol": 1461}
{"ion_formed": "[CH2-]C(=O)CNc1cccc(C(F)(F)F)c1", "atom": "C", "deprotonation_enthalpy_kj_per_mol": 1473}

## O=C1CCC(F)CC1Br

{"ion_formed": "O=C1CCC(F)C[C-]1Br", "atom": "C", "deprotonation_enthalpy_kj_per_mol": 1470}
{"ion_formed": "O=C1[CH-]CC(F)CC1Br", "atom": "C", "deprotonation_enthalpy_kj_per_mol": 1483}

## NC(=O)CNC(=O)c1cccc(O)c1

{"ion_formed": "NC(=O)CNC(=O)c1cccc([O-])c1", "atom": "O", "deprotonation_enthalpy_kj_per_mol": 1410}
{"ion_formed": "NC(=O)C[N-]C(=O)c1cccc(O)c1", "atom": "N", "deprotonation_enthalpy_kj_per_mol": 1422}
{"ion_formed": "[NH-]C(=O)CNC(=O)c1cccc(O)c1", "atom": "N", "deprotonation_enthalpy_kj_per_mol": 1448}
{"ion_formed": "NC(=O)[CH-]NC(=O)c1cccc(O)c1", "atom": "C", "deprotonation_enthalpy_kj_per_mol": 1497}

## CC(=O)NC1CC(S(C)(=O)=O)CCC1N(C)C

{"ion_formed": "CC(=O)[N-]C1CC(S(C)(=O)=O)CCC1N(C)C", "atom": "N", "deprotonation_enthalpy_kj_per_mol": 1464}
{"ion_formed": "[CH2-]S(=O)(=O)C1CCC(N(C)C)C(NC(C)=O)C1", "atom": "C", "deprotonation_enthalpy_kj_per_mol": 1498}
{"ion_formed": "CC(=O)NC1C[C-](S(C)(=O)=O)CCC1N(C)C", "atom": "C", "deprotonation_enthalpy_kj_per_mol": 1517}
{"ion_formed": "[CH2-]C(=O)NC1CC(S(C)(=O)=O)CCC1N(C)C", "atom": "C", "deprotonation_enthalpy_kj_per_mol": 1533}

## CC(C)(C)C=CCO

{"ion_formed": "CC(C)(C)C=CC[O-]", "atom": "O", "deprotonation_enthalpy_kj_per_mol": 1564}

## CCc1cccc(NCOC(C)=O)c1

{"ion_formed": "CCc1cccc([N-]COC(C)=O)c1", "atom": "N", "deprotonation_enthalpy_kj_per_mol": 1497}
{"ion_formed": "[CH2-]C(=O)OCNc1cccc(CC)c1", "atom": "C", "deprotonation_enthalpy_kj_per_mol": 1526}

## NC(=O)C1CCC(N)CC1O

{"ion_formed": "[NH-]C(=O)C1CCC(N)CC1O", "atom": "N", "deprotonation_enthalpy_kj_per_mol": 1468}
{"ion_formed": "NC(=O)C1CCC(N)CC1[O-]", "atom": "O", "deprotonation_enthalpy_kj_per_mol": 1484}
{"ion_formed": "NC(=O)[C-]1CCC(N)CC1O", "atom": "C", "deprotonation_enthalpy_kj_per_mol": 1537}

## CC(=O)Nc1ccncc1[N+](=O)[O-]

{"ion_formed": "CC(=O)[N-]c1ccncc1[N+](=O)[O-]", "atom": "N", "deprotonation_enthalpy_kj_per_mol": 1405}
{"ion_formed": "[CH2-]C(=O)Nc1ccncc1[N+](=O)[O-]", "atom": "C", "deprotonation_enthalpy_kj_per_mol": 1465}

## O=C1CC1OC(F)(F)F

{"ion_formed": "O=C1C[C-]1OC(F)(F)F", "atom": "C", "deprotonation_enthalpy_kj_per_mol": 1481}